# Calculated tautomeric equilibria (isolated molecules, 298.15 K, ±0.4 kcal/mol)

tautomer A	tautomer B	ΔH (A to B) (kcal/mol)	ΔG (A to B) (kcal/mol)
CC#CC(=O)C1CO1	CC#CC(O)=C1CO1	19.5	19.2